## Bonds broken and formed (computed, gas phase, 298.15 K, bond dissociation enthalpies in kcal/mol, ±0.5 kcal/mol)

CCC(C)(C)CC(F)(F)F + ClCl (chlorine) -> CC(C)(CCCl)CC(F)(F)F + Cl (hydrogen chloride); broken C-H in CCC(C)(C)CC(F)(F)F 101.1, Cl-Cl in ClCl (chlorine) 57.8; formed C-Cl in CC(C)(CCCl)CC(F)(F)F 83.3, H-Cl in Cl (hydrogen chloride) 103.0; ΔH 158.9 - 186.3 = -27.4 kcal/mol

CC(=O)CC(=O)CS + N (ammonia) -> CN (methylamine) + O=CCC(=O)CS; broken C-C in CC(=O)CC(=O)CS 85.4, N-H in N (ammonia) 107.2; formed C-N in CN (methylamine) 84.2, C-H in O=CCC(=O)CS 88.7; ΔH 192.6 - 172.9 = 19.7 kcal/mol